Bonds broken and formed, calculated (isolated molecules, 298.15 K, bond dissociation enthalpies in kcal/mol, machine-learned potential, ±0.5 kcal/mol)

C=CC(OC#N)SC + ClCl -> Cl + C=CC(Cl)(OC#N)SC
Broken: H-C in C=CC(OC#N)SC 83.7, Cl-Cl in ClCl 57.8
Formed: H-Cl in Cl 103.0, C-Cl in C=CC(Cl)(OC#N)SC 64.2
ΔH = 141.5 - 167.2 = -25.7 kcal/mol